# Computed electron affinities of radicals (isolated molecules, 298.15 K, from a machine-learned potential, ±0.5 kcal/mol)

| radical | anion | electron affinity (kcal/mol) |
| --- | --- | --- |
| [NH]C(=O)c1nc(C2CC2)cs1 | [NH-]C(=O)c1nc(C2CC2)cs1 | 72.7 |
| [NH]C(=O)c1nc(C=O)cs1 | [NH-]C(=O)c1nc(C=O)cs1 | 83.6 |